# Reaction enthalpies from bond strengths, calculated (gas phase, 298.15 K, bond dissociation enthalpies in kJ/mol, ±2 kJ/mol)

CC(=O)OC1COC(C(N)=O)C1 + [H][H] (hydrogen) → CC(=O)OC1CCOC1 + NC=O (formamide); broken C-C in CC(=O)OC1COC(C(N)=O)C1 357.7, H-H in [H][H] (hydrogen) 435.4; formed C-H in CC(=O)OC1CCOC1 393.9, C-H in NC=O (formamide) 392.6; ΔH 793.1 - 786.5 = 6.6 kJ/mol